**Bond lengths and angles (computed, isolated molecules, atoms numbered as in the SMILES, hydrogens last)**

CS(=O)(=O)CCc1cccc(C2CC2)c1

{"bond": "C1-S2", "length_angstrom": 1.767}
{"bond": "S2=O3", "length_angstrom": 1.437}
{"bond": "S2=O4", "length_angstrom": 1.435}
{"bond": "S2-C5", "length_angstrom": 1.786}
{"bond": "C5-C6", "length_angstrom": 1.527}
{"bond": "C6-C7", "length_angstrom": 1.505}
{"bond": "C7:C8", "length_angstrom": 1.396}
{"bond": "C8:C9", "length_angstrom": 1.388}
{"bond": "C9:C10", "length_angstrom": 1.392}
{"bond": "C10:C11", "length_angstrom": 1.395}
{"bond": "C11-C12", "length_angstrom": 1.482}
{"bond": "C12-C13", "length_angstrom": 1.510}
{"bond": "C13-C14", "length_angstrom": 1.496}
{"bond": "C11:C15", "length_angstrom": 1.397}
{"bond": "C15:C7", "length_angstrom": 1.391}
{"bond": "C14-C12", "length_angstrom": 1.509}

{"angle": "C1-S2-O3", "value_degrees": 108.3}
{"angle": "C1-S2-O4", "value_degrees": 107.1}
{"angle": "C1-S2-C5", "value_degrees": 105.7}
{"angle": "O3-S2-O4", "value_degrees": 119.9}
{"angle": "O3-S2-C5", "value_degrees": 108.3}
{"angle": "O4-S2-C5", "value_degrees": 106.7}
{"angle": "S2-C5-C6", "value_degrees": 114.9}
{"angle": "C5-C6-C7", "value_degrees": 113.2}
{"angle": "C6-C7-C8", "value_degrees": 120.6}
{"angle": "C6-C7-C15", "value_degrees": 120.1}
{"angle": "C8-C7-C15", "value_degrees": 119.2}
{"angle": "C7-C8-C9", "value_degrees": 120.0}
{"angle": "C8-C9-C10", "value_degrees": 120.2}
{"angle": "C9-C10-C11", "value_degrees": 120.7}

CS(=O)(=O)CCc1cccc(CO)c1

{"bond": "C1-S2", "length_angstrom": 1.767}
{"bond": "S2=O3", "length_angstrom": 1.436}
{"bond": "S2=O4", "length_angstrom": 1.435}
{"bond": "S2-C5", "length_angstrom": 1.785}
{"bond": "C5-C6", "length_angstrom": 1.527}
{"bond": "C6-C7", "length_angstrom": 1.505}
{"bond": "C7:C8", "length_angstrom": 1.392}
{"bond": "C8:C9", "length_angstrom": 1.392}
{"bond": "C9:C10", "length_angstrom": 1.389}
{"bond": "C10:C11", "length_angstrom": 1.394}
{"bond": "C11-C12", "length_angstrom": 1.503}
{"bond": "C12-O13", "length_angstrom": 1.419}
{"bond": "C11:C14", "length_angstrom": 1.390}
{"bond": "C14:C7", "length_angstrom": 1.396}

{"angle": "C1-S2-O3", "value_degrees": 108.3}
{"angle": "C1-S2-O4", "value_degrees": 107.2}
{"angle": "C1-S2-C5", "value_degrees": 105.7}
{"angle": "O3-S2-O4", "value_degrees": 120.0}
{"angle": "O3-S2-C5", "value_degrees": 108.1}
{"angle": "O4-S2-C5", "value_degrees": 106.8}
{"angle": "S2-C5-C6", "value_degrees": 114.6}
{"angle": "C5-C6-C7", "value_degrees": 113.5}
{"angle": "C6-C7-C8", "value_degrees": 120.7}
{"angle": "C6-C7-C14", "value_degrees": 120.0}
{"angle": "C8-C7-C14", "value_degrees": 119.2}
{"angle": "C7-C8-C9", "value_degrees": 120.2}
{"angle": "C8-C9-C10", "value_degrees": 120.2}
{"angle": "C9-C10-C11", "value_degrees": 120.2}

CS(=O)(=O)CCc1cccc(Cl)c1

{"bond": "C1-S2", "length_angstrom": 1.767}
{"bond": "S2=O3", "length_angstrom": 1.436}
{"bond": "S2=O4", "length_angstrom": 1.434}
{"bond": "S2-C5", "length_angstrom": 1.785}
{"bond": "C5-C6", "length_angstrom": 1.527}
{"bond": "C6-C7", "length_angstrom": 1.505}
{"bond": "C7:C8", "length_angstrom": 1.393}
{"bond": "C8:C9", "length_angstrom": 1.391}
{"bond": "C9:C10", "length_angstrom": 1.390}
{"bond": "C10:C11", "length_angstrom": 1.389}
{"bond": "C11-Cl12", "length_angstrom": 1.732}
{"bond": "C11:C13", "length_angstrom": 1.387}
{"bond": "C13:C7", "length_angstrom": 1.395}

{"angle": "C1-S2-O3", "value_degrees": 108.2}
{"angle": "C1-S2-O4", "value_degrees": 107.2}
{"angle": "C1-S2-C5", "value_degrees": 105.8}
{"angle": "O3-S2-O4", "value_degrees": 120.2}
{"angle": "O3-S2-C5", "value_degrees": 107.9}
{"angle": "O4-S2-C5", "value_degrees": 106.7}
{"angle": "S2-C5-C6", "value_degrees": 114.7}
{"angle": "C5-C6-C7", "value_degrees": 113.8}
{"angle": "C6-C7-C8", "value_degrees": 120.8}
{"angle": "C6-C7-C13", "value_degrees": 120.0}
{"angle": "C8-C7-C13", "value_degrees": 119.2}
{"angle": "C7-C8-C9", "value_degrees": 120.4}
{"angle": "C8-C9-C10", "value_degrees": 120.6}
{"angle": "C9-C10-C11", "value_degrees": 118.6}